Computed positions (Å), a relaxed molecule. Atoms in the order of the SMILES, hydrogens last

COC(=O)[C@@H]1C(=O)NC(=O)[C@H]1CC#N

22
COC(=O)[C@@H]1C(=O)NC(=O)[C@H]1CC#N
C -1.551 -1.543 -2.919
O -0.704 -0.652 -2.176
C -0.689 -0.866 -0.866
O -1.361 -1.684 -0.290
C 0.300 0.047 -0.178
C 1.699 -0.582 -0.176
O 2.257 -1.131 -1.084
N 2.222 -0.376 1.089
C 1.345 0.197 1.989
O 1.604 0.527 3.115
C -0.005 0.292 1.297
C -0.734 1.587 1.641
C -0.062 2.751 1.063
N 0.497 3.632 0.565
H -1.444 -1.244 -3.954
H -1.223 -2.570 -2.777
H -2.581 -1.442 -2.587
H 0.389 0.978 -0.742
H 3.168 -0.630 1.329
H -0.601 -0.547 1.665
H -1.758 1.555 1.270
H -0.766 1.702 2.724

Bonds of each atom but hydrogen, with their lengths:
C1: O2 1.436, H15 1.083, H16 1.087, H17 1.087
O2: C1 1.436, C3 1.327
C3: O2 1.327, O4 1.205, C5 1.512
O4: C3 1.205
C5: C3 1.512, C6 1.534, C11 1.526, H18 1.092
C6: C5 1.534, O7 1.199, N8 1.384
O7: C6 1.199
N8: C6 1.384, C9 1.381, H19 1.008
C9: N8 1.381, O10 1.202, C11 1.520
O10: C9 1.202
C11: C5 1.526, C9 1.520, C12 1.525, H20 1.093
C12: C11 1.525, C13 1.463, H21 1.090, H22 1.090
C13: C12 1.463, N14 1.156
N14: C13 1.156

Double bonds: C3=O4, C6=O7, C9=O10
Triple bond: C13#N14

Angles: C1–O2–C3 115°, O2–C3–O4 125°, O2–C3–C5 111°, O4–C3–C5 124°, C3–C5–C6 110°, C3–C5–C11 114°, C6–C5–C11 104°, C5–C6–O7 128°, C5–C6–N8 107°, O7–C6–N8 126°, C6–N8–C9 115°, N8–C9–O10 126°, N8–C9–C11 107°, O10–C9–C11 127°, C5–C11–C9 105°, C5–C11–C12 117°, C9–C11–C12 112°, C11–C12–C13 112°, C12–C13–N14 177°